Calculated vibrations (isolated molecules, harmonic):

C1CCc2nnsc2CC1, C7H10N2S

Harmonic vibrations (cm^-1): 79, 142, 213, 239, 307, 338, 374, 407, 489, 520, 575, 627, 653, 716, 786, 811, 838, 884, 909, 961, 976, 1020, 1062, 1099, 1122, 1158, 1179, 1238, 1258, 1277, 1291, 1304, 1330, 1376, 1387, 1399, 1402, 1414, 1484, 1487, 1488, 1494, 1499, 1562, 3015, 3023, 3026, 3032, 3034, 3070, 3078, 3082, 3088, 3105
Zero-point energy: 435.0 kJ/mol
Entropy at 298.15 K (vibrations below 60 cm^-1 counted as 60): 378.8 J/(mol K)
Rotational constants (GHz): 2.197, 0.966, 0.714

CP(C)[P@@H]CS, C3H10P2S

Harmonic vibrations (cm^-1): 48, 74, 154, 167, 192, 214, 223, 228, 262, 302, 461, 626, 683, 709, 729, 756, 778, 836, 857, 886, 925, 961, 975, 1151, 1210, 1313, 1328, 1446, 1465, 1468, 1477, 1483, 2370, 2689, 3027, 3030, 3065, 3113, 3116, 3129, 3131, 3136
Zero-point energy: 324.2 kJ/mol
Entropy at 298.15 K (vibrations below 60 cm^-1 counted as 60): 410.2 J/(mol K)
Rotational constants (GHz): 3.123, 1.084, 0.906

C1CC[C@@]23CCCO[C@@H]2CCC[C@@H]3C1, C13H22O

Harmonic vibrations (cm^-1): 120, 135, 180, 201, 207, 283, 306, 314, 340, 363, 390, 420, 431, 448, 469, 508, 517, 552, 573, 616, 707, 810, 833, 838, 863, 868, 876, 891, 908, 930, 947, 962, 979, 1005, 1018, 1030, 1042, 1068, 1078, 1095, 1110, 1118, 1130, 1150, 1165, 1180, 1189, 1210, 1228, 1236, 1256, 1273, 1283, 1297, 1315, 1318, 1330, 1349, 1351, 1366, 1373, 1376, 1380, 1383, 1385, 1391, 1397, 1403, 1410, 1416, 1481, 1487, 1492, 1495, 1497, 1506, 1506, 1512, 1518, 1524, 2959, 3004, 3012, 3016, 3020, 3023, 3025, 3027, 3031, 3042, 3045, 3052, 3062, 3069, 3070, 3076, 3078, 3086, 3093, 3098, 3100, 3106
Zero-point energy: 879.3 kJ/mol
Entropy at 298.15 K (vibrations below 60 cm^-1 counted as 60): 429.4 J/(mol K)
Rotational constants (GHz): 0.970, 0.713, 0.506

C1CC[C@@]23CCCO[C@@H]2CCC[C@H]3C1, C13H22O

Harmonic vibrations (cm^-1): 103, 152, 174, 189, 215, 267, 288, 337, 355, 379, 382, 410, 418, 446, 471, 507, 528, 568, 597, 663, 698, 811, 821, 844, 850, 864, 895, 898, 901, 905, 954, 956, 984, 1002, 1010, 1037, 1051, 1063, 1071, 1074, 1104, 1110, 1139, 1148, 1164, 1172, 1200, 1201, 1220, 1241, 1258, 1278, 1289, 1298, 1309, 1320, 1335, 1352, 1360, 1366, 1375, 1378, 1384, 1386, 1388, 1392, 1396, 1402, 1409, 1416, 1481, 1484, 1488, 1490, 1497, 1500, 1504, 1508, 1512, 1515, 2944, 2970, 3004, 3022, 3024, 3028, 3033, 3036, 3038, 3042, 3044, 3048, 3064, 3067, 3070, 3076, 3085, 3087, 3088, 3099, 3101, 3103
Zero-point energy: 879.2 kJ/mol
Entropy at 298.15 K (vibrations below 60 cm^-1 counted as 60): 429.6 J/(mol K)
Rotational constants (GHz): 1.001, 0.693, 0.543